**Reaction thermochemistry (calculated, gas phase, 298.15 K, ±3 kJ/mol)**

reaction,ΔH (kJ/mol),ΔG (kJ/mol)
C=CC(CC(C)=O)NC=CC + BrBr → CC=CNC(CC(C)=O)C(Br)CBr,-124,-74
C=CC(CC(C)=O)NC=CC + C → C=CC(CC)NC=CC + CC=O,43,34
C=CC(CC(C)=O)NC=CC + O → C=CC(CC(C)=O)NC(O)CC,-46,7
C=CC(CC(C)=O)NC=CC + [H][H] → C=CC(CC(C)O)NC=CC,-55,-12
C=CC(CC(C)=O)NC=CC + Cl → C=CC(CC(C)=O)NCC(C)Cl,-46,4
C=CC(CC(C)=O)NC=CC + Br → C=CC(CC(C)=O)NC(Br)CC,-86,-37
C=CC(CC(C)=O)NC=CC + [H][H] → C=CC(CC(C)=O)NCCC,-103,-63
C=CC(CC(C)=O)NC=CC + BrBr → C=CC(CC(C)=O)NC(Br)C(C)Br,-134,-79
C=CC(CC(C)=O)NC=COC(C)=O + O → CC(=O)CC(CCO)NC=COC(C)=O,-33,18
C=CC(CC(C)=O)NC=COC(C)=O + C → C=CC(CC=O)NC=COC(C)=O + CC,48,46
C=CC(CC(C)=O)NC=COC(C)=O + Br → C=CC(CC(C)=O)NC(Br)COC(C)=O,-79,-31
C=CC(CC(C)=O)NC=COC(C)=O + NO → C=CC(CC(C)=NO)NC=COC(C)=O + O,-34,-27
C=CC(CC(C)=O)NC=COC(C)=O + Br → CC(=O)CC(CCBr)NC=COC(C)=O,-70,-25
C=CC(CC(C)=O)NC=COC(C)=O + BrBr → CC(=O)CC(NC=COC(C)=O)C(Br)CBr,-115,-61
C=CC(CC(C)=O)NC=COC(C)=O + C → C=CCNC=COC(C)=O + CCC(C)=O,24,12
C=CC(CC(C)=O)NC=COC(C)=O + Cl → C=CC(CC(C)=O)NC(Cl)COC(C)=O,-61,-13
C=CC(CC)NC=CCC#N + [H][H] → C=CC(CC)NCCCC#N,-99,-62
C=CC(CC)NC=CCC#N + O → C=CC(CC)NC=CCC(N)=O,-74,-26
C=CC(CC)NC=CCC#N + Cl → C=CC(CC)NCC(Cl)CC#N,-40,9
C=CC(CC)NC=CCC#N + ClCl → C=CC(CCCl)NC=CCC#N + Cl,-111,-107
C=CC(CC)NC=CCC#N + BrBr → C=CC(CC)NC(Br)C(Br)CC#N,-117,-67
C=CC(CC)NC=CCC#N + Cl → CCC(CCCl)NC=CCC#N,-63,-18
C=CC(CC)NC=CCC#N + Br → CCC(NC=CCC#N)C(C)Br,-81,-35
C=CC(CC)NC=CCC#N + C → C=CC(CC)NC=CC + CC#N,13,4
C=CC(CCO)NC=COC(F)(F)F + [H][H] → C=CC(CCO)NCCOC(F)(F)F,-102,-63
C=CC(CCO)NC=COC(F)(F)F + O → C=CC(CCO)NCC(O)OC(F)(F)F,-60,-9
C=CC(CCO)NC=COC(F)(F)F + C → C=CC(CC)NC=COC(F)(F)F + CO,26,17
C=CC(CCO)NC=COC(F)(F)F + Br → C=CC(CCO)NC(Br)COC(F)(F)F,-66,-18
C=CC(CCO)NC=COC(F)(F)F + C=CC=C → C=CC(CCO)NC1CC=CCC1OC(F)(F)F,-165,-102
C=CC(CCO)NC=COC(F)(F)F + ClCl → C=CC(Cl)(CCO)NC=COC(F)(F)F + Cl,-140,-134
C=CC(CCO)NC=COC(F)(F)F + ClCl → C=CC(CC(O)Cl)NC=COC(F)(F)F + Cl,-141,-136
C=CC(CCO)NC=COC(F)(F)F → C=CC(CC=O)NC=COC(F)(F)F + [H][H],82,45
C=CC(CCl)NC=CC#N + C=CC=C → C=CC(CCl)NC1CC=CCC1C#N,-126,-63
C=CC(CCl)NC=CC#N + C → C#N + C=CC(CCl)NC=CC,64,63
C=CC(CCl)NC=CC#N + Cl → N#CC=CNC(CCl)CCCl,-59,-13
C=CC(CCl)NC=CC#N + [H][H] → CCC(CCl)NC=CC#N,-132,-93
C=CC(CCl)NC=CC#N + ClCl → C=CC(Cl)(CCl)NC=CC#N + Cl,-127,-122
C=CC(CCl)NC=CC#N + O → C=CC(CO)NC=CC#N + Cl,18,21
C=CC(CCl)NC=CC#N + Br → CC(Br)C(CCl)NC=CC#N,-81,-34
C=CC(CCl)NC=CC#N + C → C=C + CC(CCl)NC=CC#N,16,14
C=CC(CCl)NC=C[Si](C)(C)C + O → CC(O)C(CCl)NC=C[Si](C)(C)C,-56,-9
C=CC(CCl)NC=C[Si](C)(C)C + O → C=CC(CCl)NCC(O)[Si](C)(C)C,-3,44
C=CC(CCl)NC=C[Si](C)(C)C + [H][H] → CCC(CCl)NC=C[Si](C)(C)C,-127,-91
C=CC(CCl)NC=C[Si](C)(C)C + Br → CC(Br)C(CCl)NC=C[Si](C)(C)C,-82,-34
C=CC(CCl)NC=C[Si](C)(C)C + C=CC=C → C[Si](C)(C)C=CNC(CCl)C1CC=CCC1,-166,-102
C=CC(CCl)NC=C[Si](C)(C)C + Br → C=CC(CCl)NC(Br)C[Si](C)(C)C,-78,-32
C=CC(CCl)NC=C[Si](C)(C)C → C=CC(=C)NC=C[Si](C)(C)C + Cl,28,-17
C=CC(CCl)NC=C[Si](C)(C)C + Cl → C=CC(CCl)NCC(Cl)[Si](C)(C)C,-37,9